Interaction energies (calculated, gas phase, molecules kept rigid in the shapes that they have in contact, zero with the same shapes far apart, ±0.1 kcal/mol):

CC=O and C=CC=O, O···C

| distance (Å) | energy (kcal/mol) |
| --- | --- |
| 3.08 | -1.9 |
| 3.28 | -2.9 |
| 3.48 | -3.2 |
| 3.68 | -3.0 |
| 3.88 | -2.8 |
| 4.18 | -2.3 |
| 4.48 | -1.8 |
| 4.98 | -1.3 |
| 5.48 | -0.9 |
| 6.48 | -0.5 |
| 7.48 | -0.3 |
| 9.48 | -0.1 |

CC(C)=O and ClCl, O···Cl

| distance (Å) | energy (kcal/mol) |
| --- | --- |
| 2.29 | -1.4 |
| 2.49 | -3.7 |
| 2.69 | -4.2 |
| 2.89 | -3.9 |
| 3.09 | -3.4 |
| 3.39 | -2.5 |
| 3.69 | -1.8 |
| 4.19 | -1.0 |
| 4.69 | -0.6 |
| 5.69 | -0.2 |
| 6.69 | -0.1 |
| 8.69 | 0.0 |

CC#N and BrBr, N···Br

| distance (Å) | energy (kcal/mol) |
| --- | --- |
| 2.40 | -1.8 |
| 2.60 | -4.0 |
| 2.80 | -4.5 |
| 3.00 | -4.3 |
| 3.20 | -3.7 |
| 3.50 | -2.8 |
| 3.80 | -2.1 |
| 4.30 | -1.2 |
| 4.80 | -0.8 |
| 5.80 | -0.3 |
| 6.80 | -0.1 |
| 8.80 | 0.0 |

CC#C/C=C/C and C1CO1, C···O

| distance (Å) | energy (kcal/mol) |
| --- | --- |
| 2.72 | -1.8 |
| 2.92 | -3.7 |
| 3.12 | -4.1 |
| 3.32 | -3.8 |
| 3.52 | -3.4 |
| 3.82 | -2.6 |
| 4.12 | -1.9 |
| 4.62 | -1.2 |
| 5.12 | -0.7 |
| 6.12 | -0.3 |
| 7.12 | -0.2 |
| 9.12 | -0.1 |